## Conformers of CSN(CCl)C(=O)O (computed, gas phase, atoms numbered as in the SMILES, hydrogens last, ±0.4 kJ/mol)

conformer: shape | relative energy (kJ/mol)
- 1: C1-S2-N3-C4 -95°; S2-N3-C4-Cl5 82°; S2-N3-C6-O7 -179°; N3-C6-O8-H14 178° | 0.00
- 2: C1-S2-N3-C4 -97°; S2-N3-C4-Cl5 82°; S2-N3-C6-O7 2°; N3-C6-O8-H14 179° | 2.10
- 3: C1-S2-N3-C4 87°; S2-N3-C4-Cl5 -81°; S2-N3-C6-O7 172°; N3-C6-O8-H14 -3° | 4.07
- 4: C1-S2-N3-C4 -107°; S2-N3-C4-Cl5 -76°; S2-N3-C6-O7 169°; N3-C6-O8-H14 -179° | 4.89
- 5: C1-S2-N3-C4 -97°; S2-N3-C4-Cl5 -76°; S2-N3-C6-O7 175°; N3-C6-O8-H14 7° | 9.46